Heats of reaction, calculated (isolated molecules, 298.15 K, ±2 kJ/mol)

reaction: reaction enthalpy (kJ/mol) | Gibbs energy of reaction (kJ/mol) | log10 K
- CC#CC=C=CSC + bromine, BrBr -> CC#CC(Br)C(Br)=CSC: -141.7 | -93.7 | 16.4
- CC#CC=C=CSC + hydrogen bromide, Br -> CC#CC(Br)C=CSC: -98.0 | -54.2 | 9.5
- CC#CC=C=CSC + hydrogen peroxide, OO -> CC#CC=C=CS(C)=O + water, O: -203.2 | -197.3 | 34.6
- CC#CC=C=CSC + water, O -> CC#CC(O)C=CSC: -67.9 | -22.3 | 3.9